**Electron affinities of radicals (calculated, isolated molecules, 298.15 K, machine-learned potential, ±0.02 eV)**

| radical | anion | electron affinity (eV) |
| --- | --- | --- |
| N[N]Cc1[nH]c(C(N)=O)cc1CCCc1onnc1C(Cl)CCBr | N[N-]Cc1[nH]c(C(N)=O)cc1CCCc1onnc1C(Cl)CCBr | 1.417 |
| NNCC1=C(CCCc2onnc2C(Cl)CCBr)C=C(C(N)=O)[N]1 | NNCc1[n-]c(C(N)=O)cc1CCCc1onnc1C(Cl)CCBr | 3.234 |
| [NH]C(=O)c1cc(CCCc2onnc2C(Cl)CCBr)c(CNN)[nH]1 | [NH-]C(=O)c1cc(CCCc2onnc2C(Cl)CCBr)c(CNN)[nH]1 | 3.549 |
| [NH]NCc1cnno1 | [NH-]NCc1cnno1 | 0.768 |
| N[N]Cc1cnno1 | N[N-]Cc1cnno1 | 0.824 |
| N[N]Cc1nnc[nH]1 | N[N-]Cc1nnc[nH]1 | 0.860 |
| NNCC1=NN=C[N]1 | NNCc1nnc[n-]1 | 3.538 |
| [NH]NCn1ncnc1F | [NH-]NCn1ncnc1F | 0.742 |
| [NH]Nc1c2c(nc3cnc(C#Cn4cnnn4)cc13)NCC2 | [NH-]Nc1c2c(nc3cnc(C#Cn4cnnn4)cc13)NCC2 | 1.681 |
| N[N]c1c2c(nc3cnc(C#Cn4cnnn4)cc13)NCC2 | N[N-]c1c2c(nc3cnc(C#Cn4cnnn4)cc13)NCC2 | 2.447 |
| NNc1c2c(nc3cnc(C#Cn4cnnn4)cc13)[N]CC2 | NNc1c2c(nc3cnc(C#Cn4cnnn4)cc13)[N-]CC2 | 2.891 |
| [NH]Nc1c[nH]c(Br)c1 | [NH-]Nc1c[nH]c(Br)c1 | 0.342 |
| N[N]c1c[nH]c(Br)c1 | N[N-]c1c[nH]c(Br)c1 | 0.787 |
| NNC1=C[N]C(Br)=C1 | NNc1c[n-]c(Br)c1 | 2.248 |